**Proton affinities (calculated, gas phase, 298.15 K, ±0.4 kcal/mol)**

COCCN(C=O)CO

ion formed: atom, proton affinity (kcal/mol)
- COCCN(C=[OH+])CO: O, 215.7

C=C(Cl)C1CO1

- C=C(Cl)C1C[OH+]1: O, 189.1